## Tautomers, calculated (gas phase, 298.15 K, ±0.4 kcal/mol)

tautomer A: tautomer B, ΔH (A to B) (kcal/mol), ΔG (A to B) (kcal/mol), B at equilibrium (%)
- Sc1ccco1 (2-mercaptofuran): S=C1CC=CO1, 4.9, 5.3, <1
- [N-]=[N+]=Cc1ccc(S)o1: [N-]=[NH+]C=C1C=CC(=S)O1, 29.7, 30.5, <1
- [N-]=[N+]=Cc1ccc(S)o1: [N-]=[N+]=CC1=CCC(=S)O1, 3.9, 4.3, <1